**Computed conformers (isolated molecules, atoms numbered as in the SMILES, hydrogens last, ±0.1 kcal/mol)**

**NCc1ccc2cccc(C=O)c2c1**

conformer	shape	ΔE (kcal/mol)
1	H15-N1-C2-C3 -66°; N1-C2-C3-C4 -53°; C9-C10-C11-O12 -179°	0.00
2	H15-N1-C2-C3 -57°; N1-C2-C3-C4 -76°; C9-C10-C11-O12 180°	0.42
3	H15-N1-C2-C3 59°; N1-C2-C3-C4 -94°; C9-C10-C11-O12 -177°	1.84
4	H15-N1-C2-C3 -61°; N1-C2-C3-C4 72°; C9-C10-C11-O12 0°	2.36

**C=C[C@H]1N[C@H](B(O)O)C[C@]23CCN[C@@H](S(N)(=O)=O)[C@H]2[C@H]13**

conformer	shape	ΔE (kcal/mol)
1	C1-C2-C3-N4 -120°; N4-C5-B6-O7 -162°; C5-B6-O7-H27 -178°; C5-B6-O8-H28 -1°; N13-C14-S15-N16 -54°; hydrogen bond O8-H···N4 2.21 Å	0.00
2	C1-C2-C3-N4 -118°; N4-C5-B6-O7 -180°; C5-B6-O7-H27 179°; C5-B6-O8-H28 1°; N13-C14-S15-N16 65°; hydrogen bond O8-H···N4 2.07 Å	1.13
3	C1-C2-C3-N4 3°; N4-C5-B6-O7 -178°; C5-B6-O7-H27 180°; C5-B6-O8-H28 1°; N13-C14-S15-N16 64°; hydrogen bond O8-H···N4 2.07 Å	1.29
4	C1-C2-C3-N4 -121°; N4-C5-B6-O7 -161°; C5-B6-O7-H27 2°; C5-B6-O8-H28 -1°; N13-C14-S15-N16 65°; hydrogen bond O8-H···N4 2.21 Å	1.89
5	C1-C2-C3-N4 129°; N4-C5-B6-O7 -14°; C5-B6-O7-H27 -180°; C5-B6-O8-H28 179°; N13-C14-S15-N16 64°; hydrogen bond N4-H···O7 2.25 Å	6.25

**NCc1cncc([N+](=O)[O-])c1**

conformer	shape	ΔE (kcal/mol)
1	H12-N1-C2-C3 171°; N1-C2-C3-C4 142°; C6-C7-N8-O9 -180°	0.00
2	H12-N1-C2-C3 172°; N1-C2-C3-C4 -44°; C6-C7-N8-O9 -180°	0.36
3	H12-N1-C2-C3 57°; N1-C2-C3-C4 -98°; C6-C7-N8-O9 178°	0.74

**C=C(C)[C@H](CN)COC(C)=O**

conformer	shape	ΔE (kcal/mol)
1	C1-C2-C4-C5 -109°; C2-C4-C5-N6 63°; C4-C5-N6-H20 -52°; C2-C4-C7-O8 -46°; C4-C7-O8-C9 -76°	0.00
2	C1-C2-C4-C5 -129°; C2-C4-C5-N6 168°; C4-C5-N6-H20 172°; C2-C4-C7-O8 -65°; C4-C7-O8-C9 100°	0.16
3	C1-C2-C4-C5 -129°; C2-C4-C5-N6 168°; C4-C5-N6-H20 -161°; C2-C4-C7-O8 63°; C4-C7-O8-C9 100°; hydrogen bond N6-H···O11 2.18 Å	0.37
4	C1-C2-C4-C5 99°; C2-C4-C5-N6 -63°; C4-C5-N6-H20 68°; C2-C4-C7-O8 -172°; C4-C7-O8-C9 83°	0.48
5	C1-C2-C4-C5 -104°; C2-C4-C5-N6 65°; C4-C5-N6-H20 -177°; C2-C4-C7-O8 -57°; C4-C7-O8-C9 176°	0.68